Bonds broken and formed (calculated, gas phase, 298.15 K, bond dissociation enthalpies in kcal/mol, machine-learned potential, ±0.5 kcal/mol)

C#Cc1nc[nH]c1OC + C → C#CC + COc1cnc[nH]1: ΔH 5.3 kcal/mol
  broken: C-C in C#Cc1nc[nH]c1OC 144.8, C-H in C 104.7
  formed: C-C in C#CC 126.2, C-H in COc1cnc[nH]1 118.0